Calculated torsional energies of C=C(C)[C@@H](C)N (isolated molecules, the rest relaxed at each angle, atoms numbered as in the SMILES, hydrogens last, from a machine-learned potential, ±0.4 kJ/mol):

C1-C2-C4-C5 angle (degrees)  torsional energy (kJ/mol)
-150                         5
-120                         2
-90                          8
-60                          9
-30                          2
0                            0
30                           7
60                           12
90                           5
120                          5
150                          11
180                          15